Conformers of C(=CCC1CC1)=Cc1cccs1 (computed, gas phase, atoms numbered as in the SMILES, hydrogens last, ±0.1 kcal/mol):

conformer: shape | energy above the lowest (kcal/mol)
1: C1-C2-C3-C4 119°; C2-C3-C4-C5 154°; C1-C7-C8-C9 -180° | 0.00
2: C1-C2-C3-C4 108°; C2-C3-C4-C5 -152°; C1-C7-C8-C9 1° | 0.83
3: C1-C2-C3-C4 112°; C2-C3-C4-C5 -153°; C1-C7-C8-C9 4° | 0.83
4: C1-C2-C3-C4 119°; C2-C3-C4-C5 150°; C1-C7-C8-C9 -3° | 1.05